# Conformers of O=C1N[C@H](c2ccc([N+](=O)[O-])cc2)[C@@H]1CF, computed (isolated molecules, atoms numbered as in the SMILES, hydrogens last, from a machine-learned potential, ±0.1 kcal/mol)

conformer,shape,energy above the lowest (kcal/mol)
1,N3-C4-C5-C6 168°; C7-C8-N9-O10 0°; C4-C14-C15-F16 78°,0.00
2,N3-C4-C5-C6 -17°; C7-C8-N9-O10 179°; C4-C14-C15-F16 -58°,0.84
3,N3-C4-C5-C6 167°; C7-C8-N9-O10 1°; C4-C14-C15-F16 -178°,2.38